# Enthalpies of isomers of C11H22N2O (calculated, isolated molecules, 298.15 K, ±0.6 kcal/mol)

| isomer | ΔH relative to the lowest isomer listed (kcal/mol) |
| --- | --- |
| CN(C)[C@H]1CCN(C(C)(C)C)C(=O)C1 | 0.0 |
| CN[C@H]1CCC[C@H]2NC[C@H](CCO)[C@@H]21 | 7.8 |
| NC[C@H]1CC[C@@H]1CO[C@H]1CCCNC1 | 26.4 |
| C=C[C@H]1CC[C@](NO)(C(C)(C)C)NC1 | 45.8 |